## Tautomers (computed, gas phase, 298.15 K, ±1.5 to 3 kJ/mol)

| tautomer A | tautomer B | ΔH (A to B) (kJ/mol) | ΔG (A to B) (kJ/mol) | B at equilibrium (%) |
| --- | --- | --- | --- | --- |
| C=C(O)C(O)=CCCO | CC(=O)C(=O)CCCO | -65.6 | -70.9 | >99 |
| CC(O)=C(O)C=CCO | CC(=O)C(=O)CCCO | -69.8 | -70.9 | >99 |
| C=C(O)C(=O)CCCO | CC(=O)C(=O)CCCO | -20.6 | -26.2 | >99 |
| CC(=O)C(O)=CCCO | CC(=O)C(=O)CCCO | -8.8 | -14.0 | >99 |
| CN(C)C=C(O)OCC(C)(C)C | CN(C)CC(=O)OCC(C)(C)C | -87.7 | -88.9 | >99 |
| CN(C)C1C=C(O)N(C(F)(F)F)C1 | CN(C)C1CC(=O)N(C(F)(F)F)C1 | -93.2 | -93.8 | >99 |
| CN(CBr)C(O)C=N | CN(CBr)C(=O)CN | -74.9 | -79.4 | >99 |
| CN(CBr)C(O)=CN | CN(CBr)C(=O)CN | -69.0 | -74.1 | >99 |
| CC(C)C1CC(N)CC=C1O | CC(C)C1CC(N)CCC1=O | -41.2 | -40.6 | >99 |
| CC(C)C1=C(O)CCC(N)C1 | CC(C)C1CC(N)CCC1=O | -37.8 | -36.3 | >99 |
| NC1CCC(C(F)(F)OC(=O)c2cn[nH]n2)OC1 | NC1CCC(C(F)(F)OC(=O)c2cnn[nH]2)OC1 | 7.5 | 7.3 | 5 |
| NC1CCC(C(F)(F)OC(O)=C2C=NN=N2)OC1 | NC1CCC(C(F)(F)OC(=O)c2cnn[nH]2)OC1 | -125.3 | -126.8 | >99 |
| NC1CCC(C(F)(F)OC(=O)c2c[nH]nn2)OC1 | NC1CCC(C(F)(F)OC(=O)c2cnn[nH]2)OC1 | -7.2 | -6.5 | 93 |
| NC1CCC(C(F)(F)OC(=O)C2C=NN=N2)OC1 | NC1CCC(C(F)(F)OC(=O)c2cnn[nH]2)OC1 | -123.0 | -122.6 | >99 |
| C[Si](C)(C)c1nc(=N)nc(SCBr)[nH]1 | C[Si](C)(C)c1nc(N)nc(SCBr)n1 | -93.0 | -92.9 | >99 |
| C[Si](C)(C)c1nc(SCBr)[nH]c(=N)n1 | C[Si](C)(C)c1nc(N)nc(SCBr)n1 | -71.4 | -71.5 | >99 |
| C[Si](C)(C)c1nc(SCBr)nc(=N)[nH]1 | C[Si](C)(C)c1nc(N)nc(SCBr)n1 | -81.9 | -81.0 | >99 |
| CS(=O)(=O)CN=C(O)c1cccc(C#N)c1 | CS(=O)(=O)CNC(=O)c1cccc(C#N)c1 | -38.3 | -41.0 | >99 |
| O=P(O)(O)C=C(O)OCC1CC1 | O=C(CP(=O)(O)O)OCC1CC1 | -62.5 | -64.9 | >99 |
| CC(C)(C)C(=O)CC(=O)C[Si](C)(C)C | CC(C)(C)C(O)=CC(=O)C[Si](C)(C)C | -16.7 | -13.1 | >99 |
| CC(C)(C)C(=O)CC(O)=C[Si](C)(C)C | CC(C)(C)C(O)=CC(=O)C[Si](C)(C)C | -54.8 | -51.4 | >99 |
| CC(C)(C)C(O)=CC(O)=C[Si](C)(C)C | CC(C)(C)C(O)=CC(=O)C[Si](C)(C)C | -83.0 | -79.1 | >99 |
| CC(C)(C)C(=O)C=C(O)C[Si](C)(C)C | CC(C)(C)C(O)=CC(=O)C[Si](C)(C)C | -4.1 | -3.2 | 78 |
| C=C(O)N1CCN(C(=N)O)CC1 | CC(=O)N1CCN(C(N)=O)CC1 | -162.8 | -165.1 | >99 |
| C=C(O)N1CCN(C(N)=O)CC1 | CC(=O)N1CCN(C(N)=O)CC1 | -98.2 | -99.3 | >99 |
| CC(=O)N1CCN(C(=N)O)CC1 | CC(=O)N1CCN(C(N)=O)CC1 | -64.3 | -64.5 | >99 |
| O=C1C=CC=C(C=CCS)C1 | Oc1cccc(C=CCS)c1 | -62.4 | -60.5 | >99 |